**Calculated proton affinities (gas phase, 298.15 K, from a machine-learned potential, ±1.9 kJ/mol)**

OCC=COO

ion formed,atom,proton affinity (kJ/mol)
OOC=CC[OH2+],O,815
OCC=C[OH+]O,O,729

COOC=CCCN

ion formed,atom,proton affinity (kJ/mol)
COOC=CCC[NH3+],N,957
CO[OH+]C=CCCN,O,776

CC(=O)NC=CCO

ion formed,atom,proton affinity (kJ/mol)
CC(=[OH+])NC=CCO,O,902

COCC(=O)CC1CC1

ion formed,atom,proton affinity (kJ/mol)
COCC(=[OH+])CC1CC1,O,866
C[OH+]CC(=O)CC1CC1,O,847

NCCOCN

ion formed,atom,proton affinity (kJ/mol)
NCOCC[NH3+],N,964
NCCOC[NH3+],N,963
NCC[OH+]CN,O,895